Bonds broken and formed, calculated (isolated molecules, 298.15 K, bond dissociation enthalpies in kcal/mol, machine-learned potential, ±0.5 kcal/mol):

C#CCNC(=O)NS(C)(=O)=O + O → C#CCNO + CS(=O)(=O)NC=O: ΔH 59.9 kcal/mol
  broken: N-C in C#CCNC(=O)NS(C)(=O)=O 99.7, O-H in O 118.6
  formed: N-O in C#CCNO 63.3, C-H in CS(=O)(=O)NC=O 95.1

C#CCNC(=O)Nc1ccco1 + C → C#CCNC(=O)NC + c1ccoc1: ΔH 8.7 kcal/mol
  broken: N-C in C#CCNC(=O)Nc1ccco1 113.4, C-H in C 104.7
  formed: N-C in C#CCNC(=O)NC 89.5, C-H in c1ccoc1 119.9

C=CCNC(=O)NCC#N + ClCl → C=CC(Cl)NC(=O)NCC#N + Cl: ΔH -30.6 kcal/mol
  broken: C-H in C=CCNC(=O)NCC#N 80.2, Cl-Cl in ClCl 57.8
  formed: C-Cl in C=CC(Cl)NC(=O)NCC#N 65.6, H-Cl in Cl 103.0